Bonds broken and formed, computed (isolated molecules, 298.15 K, bond dissociation enthalpies in kJ/mol, machine-learned potential, ±2 kJ/mol)

NCc1cc(S)on1 + CCl (chloromethane) -> CS (methanethiol) + NCc1cc(Cl)on1: ΔH 11 kJ/mol
  broken: S-C in NCc1cc(S)on1 388, C-Cl in CCl (chloromethane) 350
  formed: S-C in CS (methanethiol) 311, C-Cl in NCc1cc(Cl)on1 416

FC1CCCO1 + O (water) -> OC1COC(F)C1 + [H][H] (hydrogen): ΔH 77 kJ/mol
  broken: C-H in FC1CCCO1 413, O-H in O (water) 496
  formed: C-O in OC1COC(F)C1 397, H-H in [H][H] (hydrogen) 435

O=CCNC(=O)CC=O + Br (hydrogen bromide) -> O=CCBr + O=CCNC=O: ΔH 50 kJ/mol
  broken: C-C in O=CCNC(=O)CC=O 339, Br-H in Br (hydrogen bromide) 365
  formed: C-Br in O=CCBr 256, C-H in O=CCNC=O 398